# Calculated geometry (gas phase, Å, at the energy minimum)

27
C12H12N2O
H -0.503 -1.742 -2.064
C -2.374 -1.566 0.748
N 0.533 2.201 0.139
H 2.876 -0.108 0.425
H 0.839 -2.121 0.097
H 4.541 3.750 1.283
H 0.092 -1.672 1.618
C -1.383 -1.729 -1.434
C -3.642 -1.678 0.182
C 2.863 2.875 0.143
C -1.234 -1.593 -0.052
C 4.027 2.831 1.032
H -1.137 1.034 0.180
C 1.811 1.848 0.214
C 1.960 0.453 0.367
C -3.779 -1.819 -1.193
C 0.136 -1.426 0.555
O 4.138 2.430 -0.334
N -0.136 1.040 0.261
H 2.541 3.835 -0.240
H -2.269 -1.464 1.820
H -2.746 -1.956 -3.071
H -4.762 -1.909 -1.634
H -4.517 -1.658 0.816
C -2.645 -1.845 -2.000
H 4.098 2.026 1.752
C 0.673 -0.037 0.389
SMILES: c1ccc(Cc2cc([C@H]3CO3)n[nH]2)cc1

30
C12H16O2
H -0.766 4.134 0.830
H 1.636 -3.980 -0.374
H -2.865 2.256 -0.359
C -1.780 3.738 0.747
O 2.321 -1.306 2.468
C 2.196 -2.198 1.652
H 0.702 -0.103 1.158
H -2.111 3.993 -1.980
C -0.944 1.499 0.104
H 3.603 -3.417 2.668
C -0.349 -0.670 -0.651
C -1.844 2.644 -0.310
C 0.193 -2.859 -1.501
H -2.079 3.367 1.728
C -0.521 -1.680 -1.605
H -1.219 -1.513 -2.413
H 0.054 -3.634 -2.241
C 1.256 -2.050 0.499
H 0.101 1.829 0.124
H -1.502 2.398 -2.437
C 1.086 -3.054 -0.447
H 3.617 -3.623 0.902
O -1.095 0.446 -0.840
C 0.538 -0.853 0.400
H -2.438 4.564 0.484
H 2.317 -4.333 1.851
C -1.452 3.178 -1.681
C 2.986 -3.476 1.778
H -0.431 3.565 -1.657
H -1.209 1.138 1.102
SMILES: CC(=O)c1cccc(OCC(C)C)c1

35
C12H16F3NO3
C -0.232 0.046 -1.091
H 1.133 -5.605 0.720
F -3.120 3.192 -1.459
C -1.616 0.719 -1.325
C -0.346 -1.370 -0.530
C 2.174 -4.367 -0.189
H 0.045 3.482 1.192
C 0.435 1.051 -0.151
N 1.397 1.954 1.760
H -0.645 -1.353 0.520
O -0.057 -3.991 0.487
F -2.367 3.925 0.421
H -0.433 2.610 2.647
H 1.806 -1.626 -0.237
C -1.894 1.686 -0.134
H 1.377 -0.159 1.368
H 2.543 0.780 0.415
O 2.038 -5.568 0.368
C -0.688 1.479 0.782
F -1.020 3.606 -1.231
C -2.092 3.104 -0.601
H 1.625 1.704 2.709
H -1.137 -1.908 -1.056
H -0.927 0.616 1.412
H 0.299 -0.012 -2.043
H -2.826 1.433 0.371
H -2.407 -0.024 -1.416
H 1.226 -2.266 -1.733
C 0.901 -3.510 -0.078
H 0.723 1.925 -0.743
C 1.544 0.793 0.851
C 0.952 -2.144 -0.681
O 3.174 -3.980 -0.724
C 0.017 2.500 1.662
H -1.603 1.280 -2.259
SMILES: O=C(O)C(=O)CC[C@H]1C[C@H](C(F)(F)F)[C@@H]2CNC[C@@H]12

22
C6H15B
H 2.000 -2.977 -0.494
C -0.471 1.225 0.114
H -2.642 1.322 0.084
C 1.539 -2.309 0.233
H -1.974 0.318 1.371
C 0.622 0.216 0.461
H 1.608 0.699 0.358
H 0.563 -0.035 1.527
C -0.324 2.498 0.938
H -1.102 3.223 0.696
H 0.978 -1.539 -2.541
H -1.994 -0.275 -0.290
H 0.788 -2.904 0.770
H -0.399 2.270 2.003
C 0.186 -1.244 -1.848
C -1.851 0.613 0.326
H -0.522 -2.080 -1.856
B 0.768 -1.094 -0.397
H -0.374 1.492 -0.943
H 2.279 -2.018 0.979
H -0.323 -0.371 -2.252
H 0.644 2.969 0.765
SMILES: CB(C)CC(C)C